Geometry, calculated (gas phase, Å, at the energy minimum)

**OCc1ccc2cc(C(F)(F)F)oc2c1, C10H7F3O2**

22
C10H7F3O2
H -1.510 -2.873 -0.647
H 0.149 2.313 -0.182
H 2.818 -0.683 1.352
H 1.255 -2.488 0.699
C 0.398 1.279 0.009
C 1.012 -1.453 0.506
C 2.585 1.969 1.026
H 3.492 1.880 0.429
H 2.162 2.960 0.842
C -0.191 -1.100 -0.118
C -3.493 -0.962 -1.758
C -1.330 -1.813 -0.632
C -2.159 -0.860 -1.109
O 3.012 1.836 2.372
C -0.459 0.249 -0.347
C 1.590 0.914 0.620
F -3.843 -2.243 -1.877
H 2.235 1.874 2.933
O -1.671 0.404 -0.956
F -3.496 -0.418 -2.977
F -4.440 -0.341 -1.050
C 1.884 -0.443 0.864

Rotational constants (GHz): 1.901, 0.265, 0.246

**C#CC[C@H](Oc1nn[nH]n1)[Si](C)(C)C, C8H14N4OSi**

28
C8H14N4OSi
H 0.978 -0.882 0.957
C 0.907 -0.257 0.066
C -0.363 2.371 -0.873
O 0.872 -1.129 -1.104
N 0.039 -3.094 -1.981
C 0.238 -2.279 -0.953
H 3.040 -0.181 -0.183
C 2.630 2.176 1.945
H -0.919 -4.903 -1.854
H -2.364 -0.991 -0.039
H -0.257 1.804 2.364
C 2.448 1.432 1.015
H 2.177 1.090 -1.034
C -1.062 1.232 1.904
H -0.104 2.126 -1.904
Si -0.678 0.826 0.127
N -0.262 -2.753 0.211
H -1.980 1.817 1.973
H -1.261 2.990 -0.900
N -0.602 -4.082 -1.368
C -2.094 -0.119 -0.635
H 0.443 2.970 -0.449
H -1.204 0.317 2.483
H -1.860 -0.452 -1.647
H -2.968 0.533 -0.695
C 2.210 0.523 -0.103
N -0.798 -3.917 -0.083
H 2.795 2.832 2.763

Rotational constants (GHz): 1.031, 0.399, 0.351

**C=CO[C@H](/C=C/C1CCC1)c1cccs1, C13H16OS**

31
C13H16OS
C 0.765 -0.579 3.677
C 0.228 0.684 -1.456
C 0.910 0.128 -2.655
O -2.546 0.403 0.518
H 0.961 -1.942 -1.973
C -0.592 -0.068 1.863
C 2.463 0.112 -2.678
C -0.532 -0.012 -0.612
C 0.946 -1.393 -2.915
H 2.851 -0.051 -1.673
H -0.906 1.655 0.659
H 1.033 1.230 2.420
H -1.915 2.182 2.557
C -2.944 1.998 2.296
C -1.134 0.585 0.622
H 1.562 -0.444 4.391
H -3.712 2.515 2.849
H -0.727 -1.066 -0.769
H 2.371 -1.035 -4.537
C 2.379 -1.214 -3.463
H 2.978 0.955 -3.134
H 0.556 0.643 -3.552
C 0.475 0.327 2.619
S -1.251 -1.546 2.438
H 0.189 -1.818 -3.568
H 3.110 -1.985 -3.235
H -4.369 0.954 1.135
C -0.094 -1.640 3.697
H 0.392 1.741 -1.259
H -0.118 -2.461 4.393
C -3.326 1.143 1.347

Rotational constants (GHz): 0.802, 0.300, 0.253

**C=CO[C@H](/C=C\C1CCC1)c1cccs1, C13H16OS**

31
C13H16OS
C 2.688 -1.852 1.400
H 3.558 0.573 3.561
H -2.346 2.289 -1.941
H -1.467 0.417 0.306
H -0.240 -1.202 0.311
C -1.313 2.574 0.474
C -2.572 1.722 -1.038
C -2.822 2.661 0.162
C -1.167 -2.461 -1.756
H -1.831 -3.069 -2.349
C 1.777 -0.947 0.936
C 3.471 -1.338 2.473
H 1.642 -0.034 -1.810
C 0.055 -2.933 -1.507
C 0.749 -1.125 -0.147
H -1.520 -1.500 -1.419
O 1.049 -2.367 -0.776
H 2.786 -2.841 0.985
C -1.260 1.261 -0.353
H -0.993 2.525 1.513
H 4.249 -1.892 2.973
C 3.132 -0.058 2.800
H 0.121 1.787 -1.954
S 1.876 0.539 1.798
C -0.067 1.022 -1.206
H -0.758 3.363 -0.034
H -3.245 3.642 -0.039
H 0.384 -3.888 -1.890
H -3.316 0.963 -1.270
H -3.414 2.169 0.932
C 0.793 0.003 -1.137

Rotational constants (GHz): 0.691, 0.398, 0.270